Distorted molecules: calculated positions (Å) and forces (eV/Å, ±0.009); atoms in the order of the SMILES, hydrogens last

**CO/C(CC(=O)O)=N/CS(C)(=O)=O**

Energy above the relaxed shape: 0.398 eV

atom x y z Fx Fy Fz
C1 -0.711 2.004 -2.230 0.769 -0.958 -1.862
O2 0.070 0.763 -2.185 -0.927 2.098 -0.381
C3 0.574 0.531 -0.992 0.685 -2.824 -0.862
C4 1.222 -0.827 -1.074 0.769 -0.349 0.136
C5 0.180 -1.949 -1.058 2.101 0.864 0.796
O6 -0.980 -1.772 -0.944 -2.052 0.004 -0.124
O7 0.790 -3.132 -1.072 -0.822 -1.384 -0.189
N8 0.397 1.257 0.002 -0.026 1.456 1.046
C9 1.041 0.996 1.267 -3.100 0.041 -0.195
S10 0.126 -0.254 2.250 0.916 -0.382 0.209
C11 -1.582 0.050 1.954 -0.112 -1.030 -1.430
O12 0.498 -1.561 1.746 -0.464 0.620 0.069
O13 0.402 0.044 3.627 -0.064 0.063 0.041
H14 -1.047 2.050 -3.267 0.068 0.095 0.197
H15 -0.135 2.876 -1.979 0.410 0.115 0.187
H16 -1.533 1.904 -1.593 -1.185 -0.066 1.039
H17 1.809 -0.950 -1.990 -0.159 0.260 0.042
H18 1.919 -0.975 -0.245 -0.254 -0.250 -0.085
H19 0.088 -3.833 -0.992 0.894 0.992 -0.080
H20 2.004 0.614 1.213 1.919 -0.593 0.017
H21 0.945 1.893 1.852 0.390 0.276 0.335
H22 -1.821 1.069 2.148 -0.057 0.765 0.164
H23 -2.143 -0.609 2.602 0.091 -0.124 0.311
H24 -1.812 -0.236 0.905 0.210 0.309 0.620

**CO/C(CSC)=N/C[S@@](C)=O**

Energy above the relaxed shape: 1.014 eV

atom x y z Fx Fy Fz
C1 2.338 -0.715 -0.766 0.023 -0.009 0.028
O2 1.172 -1.357 -0.252 -0.032 -0.023 0.154
C3 0.140 -0.549 0.046 0.908 -0.986 -0.222
C4 -0.999 -1.348 0.615 -0.037 -0.059 -0.046
S5 -1.138 -1.170 2.410 0.011 0.002 -0.005
C6 0.494 -1.749 2.904 0.006 0.003 0.022
N7 0.248 0.708 -0.123 0.445 -1.953 -0.439
C8 -0.948 1.327 0.126 1.516 7.961 0.517
S9 -2.003 1.685 -1.264 -0.024 -0.877 0.105
C10 -0.790 2.323 -2.422 0.124 0.041 0.170
O11 -2.316 0.300 -1.706 -0.559 -0.192 -0.723
H12 3.050 -1.513 -0.947 -0.013 0.020 0.005
H13 2.108 -0.189 -1.688 -0.021 0.005 -0.027
H14 2.729 -0.002 -0.044 0.002 -0.008 -0.005
H15 -0.856 -2.395 0.359 0.018 0.020 -0.001
H16 -1.941 -1.010 0.189 -0.003 -0.023 -0.006
H17 0.664 -2.763 2.551 0.004 -0.006 -0.004
H18 0.510 -1.738 3.992 0.000 0.002 -0.020
H19 1.276 -1.091 2.529 -0.004 -0.004 0.008
H20 -1.521 1.165 0.983 -1.046 -1.134 1.159
H21 -0.567 2.547 0.411 -1.265 -2.745 -0.649
H22 -1.296 2.400 -3.381 -0.053 -0.023 0.012
H23 0.042 1.626 -2.476 -0.008 -0.007 -0.016
H24 -0.460 3.305 -2.089 0.009 -0.007 -0.014

**CCC(=O)/C=C/C(C)=O**

Energy above the relaxed shape: 1.051 eV

atom x y z Fx Fy Fz
C1 0.118 0.830 -3.317 -1.129 -3.461 -1.152
C2 0.270 0.817 -1.832 -0.060 -1.437 0.503
C3 -0.310 -0.463 -1.166 1.279 1.671 -0.347
O4 -0.804 -1.343 -1.794 -1.086 -1.574 -1.582
C5 -0.214 -0.629 0.268 0.376 1.303 2.870
C6 0.339 0.332 1.106 -3.311 -7.337 2.148
C7 0.329 0.192 2.653 -1.218 -1.930 -4.033
C8 -0.287 -1.064 3.188 0.773 0.371 2.711
O9 0.777 1.085 3.274 0.973 1.824 1.980
H10 0.689 -0.053 -3.749 -0.826 0.698 0.558
H11 -0.965 0.674 -3.670 1.634 0.468 0.625
H12 0.580 1.620 -3.810 0.406 1.880 -0.505
H13 1.319 0.867 -1.531 -0.080 0.234 0.021
H14 -0.274 1.606 -1.383 -0.307 1.163 0.562
H15 -0.729 -1.547 0.673 0.924 1.048 -0.471
H16 0.637 1.210 0.863 2.213 5.459 -2.228
H17 0.293 -1.940 2.898 -0.119 0.064 -0.097
H18 -1.328 -1.193 2.935 -0.177 0.061 -0.270
H19 -0.201 -0.932 4.315 -0.264 -0.507 -1.294

**CN(C)/C=C/C=C/CO**

Energy above the relaxed shape: 2.212 eV

atom x y z Fx Fy Fz
C1 0.743 -1.960 -2.046 3.089 2.244 3.538
N2 0.233 -2.197 -0.719 -1.468 -1.165 1.159
C3 -0.743 -3.299 -0.669 4.363 -2.780 0.631
C4 -0.166 -1.113 0.066 -0.201 -3.117 0.310
C5 0.119 0.119 -0.228 -0.076 4.743 1.578
C6 -0.214 1.228 0.756 0.374 -2.624 -1.581
C7 -0.008 2.518 0.592 -0.963 0.106 1.490
C8 -0.402 3.500 1.640 3.362 0.794 -0.492
O9 0.868 4.171 2.100 -10.872 10.410 -5.391
H10 1.094 -2.851 -2.415 0.309 -2.122 -1.243
H11 0.007 -1.470 -2.572 -1.185 1.197 -1.958
H12 1.730 -1.341 -1.866 -2.035 -0.670 -0.815
H13 -1.548 -3.234 -1.313 -1.857 0.443 -1.180
H14 -0.982 -3.555 0.348 -0.613 0.541 0.431
H15 -0.153 -4.292 -0.937 -1.111 1.881 0.005
H16 -0.683 -1.433 1.013 0.554 0.613 -1.082
H17 0.635 0.492 -1.087 0.152 -0.418 -0.591
H18 -0.659 0.852 1.641 -0.517 -0.076 0.928
H19 0.463 2.872 -0.265 0.703 0.750 -1.380
H20 -0.906 3.082 2.471 -0.546 -0.518 0.729
H21 -0.925 4.314 1.220 -0.832 0.781 -0.286
H22 1.357 3.604 2.372 9.369 -11.014 5.199

**O=C/C=C/C=C/C(=O)O**

Energy above the relaxed shape: 3.113 eV

atom x y z Fx Fy Fz
O1 -1.575 -0.679 -4.108 1.035 -0.139 -3.328
C2 -0.629 -0.317 -3.447 -7.697 -2.397 5.513
C3 -1.107 -0.480 -1.939 8.720 3.565 1.016
C4 -0.088 0.032 -1.001 -1.627 -0.618 -5.377
C5 -0.234 -0.205 0.344 1.156 0.849 4.448
C6 0.737 0.303 1.225 -0.948 -0.056 0.097
C7 0.524 0.169 2.750 5.779 2.866 -7.248
O8 -0.372 -0.366 3.123 -8.778 -4.961 4.740
O9 1.512 0.659 3.398 2.606 1.555 5.118
H10 0.135 0.326 -3.606 3.009 1.674 -1.276
H11 -1.823 -1.033 -1.447 -1.999 -1.298 -0.150
H12 0.848 0.608 -1.418 -1.961 -1.212 0.964
H13 -1.145 -0.740 0.785 1.484 0.795 -0.753
H14 1.623 0.895 0.918 -0.767 -0.596 -0.188
H15 1.401 0.597 4.453 -0.013 -0.025 -3.577

**C=C(C)/C=N/C(=O)CCF**

Energy above the relaxed shape: 9.884 eV

atom x y z Fx Fy Fz
C1 -0.486 1.791 2.733 -1.740 -11.091 6.705
C2 -0.264 0.471 2.168 -0.831 10.816 0.025
C3 -0.163 -0.648 3.032 -2.225 -2.302 -9.256
C4 0.047 0.822 0.784 2.763 -16.527 4.461
N5 0.608 -0.261 0.044 -4.927 1.411 12.620
C6 0.851 -0.014 -1.081 6.672 3.349 -18.026
O7 1.825 0.775 -1.654 -4.082 -2.745 3.333
C8 0.202 -0.955 -2.371 -1.350 -1.905 4.548
C9 0.186 -0.364 -3.787 -1.360 8.416 13.797
F10 -0.867 0.582 -3.602 0.834 0.405 -1.190
H11 -0.560 2.645 2.348 -0.413 6.613 -3.539
H12 -0.965 1.623 3.872 1.689 1.212 -2.802
H13 -0.363 -0.661 3.954 -1.425 0.727 6.932
H14 0.721 -0.978 2.704 3.803 -2.215 -0.050
H15 -0.858 -1.318 2.425 0.541 -0.257 1.351
H16 0.093 1.586 0.309 -0.353 9.955 -4.852
H17 0.698 -1.943 -2.182 0.512 0.920 -0.796
H18 -0.906 -1.431 -1.954 2.420 2.018 -1.600
H19 -0.151 -1.001 -4.239 -6.330 -11.976 -9.626
H20 1.012 -0.013 -4.092 5.802 3.178 -2.038

**O=C(O)c1ccncn1**

Energy above the relaxed shape: 3.822 eV

atom x y z Fx Fy Fz
O1 -0.116 -1.928 -2.064 1.374 -1.561 0.490
C2 -0.823 -1.209 -1.390 13.653 -3.111 2.243
O3 -1.838 -0.886 -1.779 -15.839 5.777 -2.758
C4 -0.213 -0.356 -0.335 3.006 -1.600 0.459
C5 1.205 -0.468 0.060 -10.500 0.759 -3.137
C6 1.497 0.318 0.951 5.273 9.391 9.379
N7 0.744 1.426 1.555 -0.490 -3.538 -3.218
C8 -0.464 1.387 0.986 1.780 2.686 4.184
N9 -0.971 0.546 0.148 -2.234 -0.578 -1.512
H10 -2.247 -0.174 -1.154 0.704 -1.224 -1.163
H11 1.701 -1.132 -0.328 5.420 -6.722 -3.896
H12 2.524 0.478 1.403 -1.005 -1.087 -0.800
H13 -1.083 2.090 1.475 -1.144 0.808 -0.270

**O=C([SiH3])CCC(=O)[N+](=O)[O-]**

Energy above the relaxed shape: 6.088 eV

atom x y z Fx Fy Fz
O1 -0.384 1.349 0.744 -8.564 4.345 2.945
C2 0.677 1.133 0.450 6.307 -4.771 -2.769
Si3 2.193 2.328 0.268 -0.677 -0.961 4.919
C4 0.741 -0.491 0.165 18.133 7.926 -1.744
C5 -0.283 -1.127 0.435 -15.503 -11.612 -1.322
C6 -1.388 -0.930 -0.821 4.027 6.080 -5.209
O7 -1.126 -0.154 -1.948 -1.149 -4.914 6.798
N8 -2.747 -1.381 -0.788 1.213 -4.914 6.468
O9 -3.556 -0.987 -1.478 -3.850 2.607 -4.367
O10 -3.008 -2.247 0.158 1.436 1.576 -1.601
H11 1.749 3.550 0.970 0.081 0.135 -0.479
H12 2.445 2.362 -1.046 1.020 0.280 -3.140
H13 3.210 1.697 1.267 -0.455 0.442 -1.233
H14 1.358 -0.581 -0.830 -1.746 -0.361 1.510
H15 1.644 -0.771 0.948 -1.859 0.380 -1.553
H16 -0.304 -2.395 0.215 0.724 3.035 0.817
H17 -0.949 -1.132 1.313 0.861 0.728 -0.041